# Reaction energies (calculated, isolated molecules, 298.15 K, machine-learned potential, ±2 kJ/mol)

reaction	type	reaction enthalpy (kJ/mol)
O=C(O)C(NF)C(F)F + C (methane) ⇌ CC(NF)C(F)F + O=CO (formic acid)	exchange of groups with methane	10.0
O=C(O)C(NF)C(F)F + C (methane) ⇌ CC(NF)C(=O)O + FCF	exchange of groups with methane	9.2
O=C(O)C(NF)C(F)F + CN (methylamine) ⇌ CNC(=O)C(NF)C(F)F + O (water)	condensation of the acid with methylamine	-41.1
O=C(O)C(NF)C(F)F + CO (methanol) ⇌ COC(=O)C(NF)C(F)F + O (water)	esterification with methanol	-24.5
O=C(O)C(NS)B(O)O + CO (methanol) ⇌ COC(=O)C(NS)B(O)O + O (water)	esterification with methanol	-19.0
O=C(O)C(NS)B(O)O ⇌ OB(O)CNS + O=C=O (carbon dioxide)	loss of carbon dioxide	-15.8
O=C(O)C(NS)B(O)O + C (methane) ⇌ CC(=O)O (acetic acid) + OB(O)CNS	exchange of groups with methane	22.2
O=C(O)C(NS)B(O)O + CN (methylamine) ⇌ CNC(=O)C(NS)B(O)O + O (water)	condensation of the acid with methylamine	-48.0
BrC1C=COC1 + O (water) ⇌ OC1CC(Br)CO1	addition of water to the C=C bond	-56.2
BrC1C=COC1 + Cl (hydrogen chloride) ⇌ ClC1CC(Br)CO1	addition of hydrogen chloride to the C=C bond	-55.2
BrC1C=COC1 + N (ammonia) ⇌ NC1C=COC1 + Br (hydrogen bromide)	exchange of bromine for amino	20.9
BrC1C=COC1 + Cl (hydrogen chloride) ⇌ ClC1COCC1Br	addition of hydrogen chloride to the C=C bond	-36.7
C#CC1C=COC1 + O (water) ⇌ C#CC1COCC1O	addition of water to the C=C bond	-37.0
C#CC1C=COC1 + C (methane) ⇌ C#C (acetylene) + CC1C=COC1	exchange of groups with methane	22.4
C#CC1C=COC1 + Br (hydrogen bromide) ⇌ C#CC1COC(Br)C1	addition of hydrogen bromide to the C=C bond	-78.0
C#CC1C=COC1 + Br (hydrogen bromide) ⇌ C#CC1COCC1Br	addition of hydrogen bromide to the C=C bond	-54.9
C#CCC1C=COC1 + O (water) ⇌ C#CCC1COCC1O	addition of water to the C=C bond	-24.7
C#CCC1C=COC1 + [H][H] (hydrogen) ⇌ C=CCC1C=COC1	hydrogenation of the C#C bond to C=C	-164.9
C#CCC1C=COC1 + Br (hydrogen bromide) ⇌ C#CCC1COCC1Br	addition of hydrogen bromide to the C=C bond	-52.4
C#CCC1C=COC1 + Cl (hydrogen chloride) ⇌ C#CCC1COCC1Cl	addition of hydrogen chloride to the C=C bond	-43.7
C1=CC(C2CO2)CO1 + Cl (hydrogen chloride) ⇌ ClC1CC(C2CO2)CO1	addition of hydrogen chloride to the C=C bond	-65.5
C1=CC(C2CO2)CO1 + Br (hydrogen bromide) ⇌ BrC1COCC1C1CO1	addition of hydrogen bromide to the C=C bond	-50.6
C1=CC(C2CO2)CO1 + Cl (hydrogen chloride) ⇌ ClC1COCC1C1CO1	addition of hydrogen chloride to the C=C bond	-43.2
C1=CC(C2CO2)CO1 + ClCl (chlorine) ⇌ ClC1OC=CC1C1CO1 + Cl (hydrogen chloride)	chlorination of a saturated carbon	-133.5
C1=COCC1 + O (water) ⇌ OC1CCCO1	addition of water to the C=C bond	-67.0
C1=COCC1 + BrBr (bromine) ⇌ BrC1CCOC1Br	addition of bromine to the C=C bond	-124.6
C1=COCC1 + O (water) ⇌ OC1CCOC1	addition of water to the C=C bond	-29.4
C1=COCC1 + [H][H] (hydrogen) ⇌ C1CCOC1 (tetrahydrofuran)	hydrogenation of the C=C bond	-104.8
C=CC1C=COC1 + ClCl (chlorine) ⇌ C=CC1(Cl)C=COC1 + Cl (hydrogen chloride)	chlorination of a saturated carbon	-130.7
C=CC1C=COC1 + C=CC=C (1,3-butadiene) ⇌ C1=CCC(C2C=COC2)CC1	Diels-Alder reaction with 1,3-butadiene	-166.3
C=CC1C=COC1 + BrBr (bromine) ⇌ BrCC(Br)C1C=COC1	addition of bromine to the C=C bond	-123.3
C=CC1C=COC1 + Br (hydrogen bromide) ⇌ CC(Br)C1C=COC1	addition of hydrogen bromide to the C=C bond	-84.5
CC(=O)CC1C=COC1 + C (methane) ⇌ CC (ethane) + O=CCC1C=COC1	exchange of groups with methane	42.4
CC(=O)CC1C=COC1 + [H][H] (hydrogen) ⇌ CC(=O)CC1CCOC1	hydrogenation of the C=C bond	-102.7
CC(=O)CC1C=COC1 + O (water) ⇌ CC(=O)CC1COCC1O	addition of water to the C=C bond	-31.8
CC(=O)CC1C=COC1 + CO (methanol) ⇌ COC(C)(O)CC1C=COC1	addition of methanol to the carbonyl group	-31.3
CC(=O)NC1C=COC1 + [H][H] (hydrogen) ⇌ CC(=O)NC1CCOC1	hydrogenation of the C=C bond	-101.3
CC(=O)NC1C=COC1 + Cl (hydrogen chloride) ⇌ CC(=O)NC1COCC1Cl	addition of hydrogen chloride to the C=C bond	-40.7
CC(=O)NC1C=COC1 + Br (hydrogen bromide) ⇌ CC(=O)NC1COCC1Br	addition of hydrogen bromide to the C=C bond	-48.1
CC(=O)NC1C=COC1 + Cl (hydrogen chloride) ⇌ CC(=O)NC1COC(Cl)C1	addition of hydrogen chloride to the C=C bond	-64.4
CC(=O)OC1C=COC1 + Cl (hydrogen chloride) ⇌ CC(=O)OC1COCC1Cl	addition of hydrogen chloride to the C=C bond	-37.2
CC(=O)OC1C=COC1 + BrBr (bromine) ⇌ CC(=O)OC1COC(Br)C1Br	addition of bromine to the C=C bond	-106.6
CC(=O)OC1C=COC1 + O (water) ⇌ CC(=O)O (acetic acid) + OC1C=COC1	hydrolysis of the C(=O)-O bond	13.7
CC(=O)OC1C=COC1 + Cl (hydrogen chloride) ⇌ CC(=O)OC1COC(Cl)C1	addition of hydrogen chloride to the C=C bond	-60.8
CCC1C=COC1 + O (water) ⇌ CCC1COCC1O	addition of water to the C=C bond	-27.8
CCC1C=COC1 + Cl (hydrogen chloride) ⇌ CCC1COC(Cl)C1	addition of hydrogen chloride to the C=C bond	-69.0
CCC1C=COC1 + [H][H] (hydrogen) ⇌ CCC1CCOC1	hydrogenation of the C=C bond	-104.2
CCC1C=COC1 + ClCl (chlorine) ⇌ CC(Cl)C1C=COC1 + Cl (hydrogen chloride)	chlorination of a saturated carbon	-134.0